Electron affinities of radicals (calculated, gas phase, 298.15 K, ±0.4 kcal/mol)

radical,anion,electron affinity (kcal/mol)
[CH2]S(=O)CN,[CH2-]S(=O)CN,43.1
CS(=O)[CH]N,CS(=O)[CH-]N,26.2